Computed geometry and vibrations of C=C(C)CC(=O)/C=C\CC, C9H14O (isolated molecules, Å, at the energy minimum):

Vibrational wavenumbers, cm⁻¹: 24, 29, 64, 74, 144, 177, 206, 215, 254, 345, 371, 405, 415, 471, 500, 639, 695, 755, 784, 817, 835, 870, 916, 916, 951, 995, 1011, 1031, 1042, 1073, 1095, 1129, 1142, 1232, 1260, 1292, 1308, 1318, 1349, 1405, 1420, 1449, 1453, 1475, 1489, 1492, 1501, 1505, 1514, 1669, 1701, 1739, 3034, 3041, 3052, 3053, 3096, 3109, 3115, 3124, 3132, 3133, 3142, 3143, 3177, 3232
Zero-point energy: 548 kJ/mol
Entropy at 298.15 K (vibrations below 60 cm^-1 counted as 60): 449.6 J/(mol K)
Rotational constants (GHz): 2.585, 0.664, 0.621

24
C9H14O
C -0.44 0.09 -0.71
H 3.10 2.03 -0.60
C 0.47 0.18 -1.92
H 0.46 -0.77 -2.45
H -1.52 0.85 2.36
H 1.84 2.64 -1.68
C -2.46 -0.86 1.44
O -1.18 1.01 -0.41
C -2.21 0.06 2.64
C -0.32 -1.14 0.10
H -3.20 -1.61 1.71
C 2.08 1.89 -0.93
C -1.21 -1.55 1.02
H -1.77 -0.50 3.47
H 1.40 2.07 -0.09
C 1.88 0.52 -1.49
H 0.55 -1.76 -0.11
H 3.87 -0.13 -1.29
C 2.87 -0.37 -1.60
H -3.14 0.51 2.98
H -0.98 -2.49 1.53
H -2.86 -0.27 0.62
H 2.70 -1.35 -2.02
H 0.07 0.96 -2.57